Bond lengths and angles, calculated (gas phase, atoms numbered as in the SMILES, hydrogens last)

**C[C@H]([C@H]1CN[C@@H]2OCCC[C@H]12)n1nc(NN)c(C(=O)O)n1**

bond: length (Å)
- C1-C2: 1.520
- C2-C3: 1.524
- C3-C4: 1.545
- C4-N5: 1.459
- N5-C6: 1.457
- C6-O7: 1.398
- O7-C8: 1.425
- C8-C9: 1.514
- C9-C10: 1.521
- C10-C11: 1.528
- C2-N12: 1.459
- N12:N13: 1.343
- N13:C14: 1.333
- C14-N15: 1.365
- N15-N16: 1.410
- C14:C17: 1.410
- C17-C18: 1.452
- C18=O19: 1.213
- C18-O20: 1.340
- C17:N21: 1.343
- C11-C3: 1.542
- N21:N12: 1.305
- C11-C6: 1.535

angle: value (degrees)
- C1-C2-C3: 112.6
- C1-C2-N12: 109.7
- C3-C2-N12: 109.5
- C2-C3-C4: 111.6
- C2-C3-C11: 114.0
- C4-C3-C11: 104.5
- C3-C4-N5: 103.8
- C4-N5-C6: 103.7
- N5-C6-O7: 113.3
- N5-C6-C11: 101.8
- O7-C6-C11: 116.8
- C6-O7-C8: 114.8
- O7-C8-C9: 110.8
- C8-C9-C10: 108.6

**C[C@H]([C@H]1CN[C@@H]2OCCC[C@@H]12)n1nc(NN)c(C(=O)O)n1**

bond: length (Å)
- C1-C2: 1.523
- C2-C3: 1.525
- C3-C4: 1.569
- C4-N5: 1.469
- N5-C6: 1.446
- C6-O7: 1.397
- O7-C8: 1.426
- C8-C9: 1.524
- C9-C10: 1.532
- C10-C11: 1.521
- C2-N12: 1.461
- N12:N13: 1.343
- N13:C14: 1.334
- C14-N15: 1.364
- N15-N16: 1.409
- C14:C17: 1.410
- C17-C18: 1.451
- C18=O19: 1.213
- C18-O20: 1.340
- C17:N21: 1.343
- C11-C3: 1.541
- N21:N12: 1.304
- C11-C6: 1.525

angle: value (degrees)
- C1-C2-C3: 112.1
- C1-C2-N12: 108.6
- C3-C2-N12: 110.6
- C2-C3-C4: 110.7
- C2-C3-C11: 116.6
- C4-C3-C11: 102.2
- C3-C4-N5: 108.7
- C4-N5-C6: 102.0
- N5-C6-O7: 112.2
- N5-C6-C11: 106.0
- O7-C6-C11: 112.2
- C6-O7-C8: 109.1
- O7-C8-C9: 112.8
- C8-C9-C10: 111.8

**CN[C@]12CCC[C@@H]1CCCN2C**

bond: length (Å)
- C1-N2: 1.454
- N2-C3: 1.473
- C3-C4: 1.531
- C4-C5: 1.545
- C5-C6: 1.551
- C6-C7: 1.524
- C7-C8: 1.515
- C8-C9: 1.528
- C9-C10: 1.523
- C10-N11: 1.465
- N11-C12: 1.453
- C7-C3: 1.536
- N11-C3: 1.463

angle: value (degrees)
- C1-N2-C3: 119.3
- N2-C3-C4: 112.9
- N2-C3-C7: 109.8
- N2-C3-N11: 112.0
- C4-C3-C7: 100.0
- C4-C3-N11: 113.7
- C7-C3-N11: 107.7
- C3-C4-C5: 104.0
- C4-C5-C6: 106.1
- C5-C6-C7: 103.7
- C6-C7-C8: 120.4
- C6-C7-C3: 103.8
- C8-C7-C3: 112.5
- C7-C8-C9: 107.2

**CCOc1c(Br)c([N+](=O)[O-])c(C(=O)OC)c(F)c1SC**

bond: length (Å)
- C1-C2: 1.505
- C2-O3: 1.443
- O3-C4: 1.353
- C4:C5: 1.399
- C5-Br6: 1.874
- C5:C7: 1.387
- C7-N8: 1.468
- N8=O9: 1.221
- N8-O10: 1.216
- C7:C11: 1.391
- C11-C12: 1.496
- C12=O13: 1.199
- C12-O14: 1.335
- O14-C15: 1.436
- C11:C16: 1.389
- C16-F17: 1.326
- C16:C18: 1.393
- C18-S19: 1.763
- S19-C20: 1.808
- C18:C4: 1.403

angle: value (degrees)
- C1-C2-O3: 107.2
- C2-O3-C4: 113.3
- O3-C4-C5: 119.9
- O3-C4-C18: 119.6
- C5-C4-C18: 120.5
- C4-C5-Br6: 119.3
- C4-C5-C7: 118.9
- Br6-C5-C7: 121.8
- C5-C7-N8: 119.6
- C5-C7-C11: 122.3
- N8-C7-C11: 118.0
- C7-N8-O9: 116.4
- C7-N8-O10: 117.2
- O9-N8-O10: 126.4

**c1cnc(C2CC2)c(C2CC2)c1**

bond: length (Å)
- C1:C2: 1.386
- C2:N3: 1.333
- N3:C4: 1.337
- C4-C5: 1.482
- C5-C6: 1.511
- C6-C7: 1.492
- C4:C8: 1.407
- C8-C9: 1.490
- C9-C10: 1.506
- C10-C11: 1.503
- C8:C12: 1.390
- C12:C1: 1.389
- C7-C5: 1.511
- C11-C9: 1.502

angle: value (degrees)
- C2-C1-C12: 117.9
- C1-C2-N3: 123.4
- C2-N3-C4: 118.6
- N3-C4-C5: 116.3
- N3-C4-C8: 122.6
- C5-C4-C8: 121.2
- C4-C5-C6: 118.6
- C4-C5-C7: 118.6
- C6-C5-C7: 59.2
- C5-C6-C7: 60.4
- C6-C7-C5: 60.4
- C4-C8-C9: 121.2
- C4-C8-C12: 117.6
- C9-C8-C12: 121.3

**Cc1ccc(-c2ncccn2)cc1**

bond: length (Å)
- C1-C2: 1.502
- C2:C3: 1.395
- C3:C4: 1.388
- C4:C5: 1.396
- C5-C6: 1.479
- C6:N7: 1.340
- N7:C8: 1.330
- C8:C9: 1.387
- C9:C10: 1.386
- C10:N11: 1.330
- C5:C12: 1.396
- C12:C13: 1.388
- C13:C2: 1.395
- N11:C6: 1.340

angle: value (degrees)
- C1-C2-C3: 120.9
- C1-C2-C13: 120.9
- C3-C2-C13: 118.2
- C2-C3-C4: 121.1
- C3-C4-C5: 120.3
- C4-C5-C6: 120.5
- C4-C5-C12: 119.0
- C6-C5-C12: 120.5
- C5-C6-N7: 117.3
- C5-C6-N11: 117.3
- N7-C6-N11: 125.3
- C6-N7-C8: 116.7
- N7-C8-C9: 122.6
- C8-C9-C10: 116.1